Calculated bond lengths and angles (gas phase, atoms numbered as in the SMILES, hydrogens last)

**CCO[C@H]1[C@H](C)CC[C@]23CCC[C@@H]2CC[C@H]13**

bond: length (Å)
C1-C2: 1.509
C2-O3: 1.412
O3-C4: 1.430
C4-C5: 1.531
C5-C6: 1.527
C5-C7: 1.528
C7-C8: 1.526
C8-C9: 1.536
C9-C10: 1.527
C10-C11: 1.559
C11-C12: 1.559
C12-C13: 1.518
C13-C14: 1.520
C14-C15: 1.556
C15-C16: 1.562
C16-C4: 1.526
C13-C9: 1.530
C16-C9: 1.531

angle: value (degrees)
C1-C2-O3: 108.2
C2-O3-C4: 113.5
O3-C4-C5: 105.5
O3-C4-C16: 108.7
C5-C4-C16: 115.1
C4-C5-C6: 114.4
C4-C5-C7: 109.9
C6-C5-C7: 112.0
C5-C7-C8: 111.8
C7-C8-C9: 111.1
C8-C9-C10: 109.5
C8-C9-C13: 113.1
C8-C9-C16: 110.4
C10-C9-C13: 100.3

**CCO[C@H]1[C@H](C)CC[C@@]23CCC[C@@H]2CC[C@H]13**

bond: length (Å)
C1-C2: 1.509
C2-O3: 1.414
O3-C4: 1.424
C4-C5: 1.529
C5-C6: 1.521
C5-C7: 1.532
C7-C8: 1.529
C8-C9: 1.523
C9-C10: 1.560
C10-C11: 1.535
C11-C12: 1.526
C12-C13: 1.525
C13-C14: 1.555
C14-C15: 1.540
C15-C16: 1.522
C16-C4: 1.515
C13-C9: 1.551
C16-C9: 1.533

angle: value (degrees)
C1-C2-O3: 108.1
C2-O3-C4: 113.8
O3-C4-C5: 108.1
O3-C4-C16: 110.8
C5-C4-C16: 109.4
C4-C5-C6: 111.2
C4-C5-C7: 111.5
C6-C5-C7: 110.9
C5-C7-C8: 113.3
C7-C8-C9: 109.8
C8-C9-C10: 110.9
C8-C9-C13: 116.5
C8-C9-C16: 108.4
C10-C9-C13: 103.9

**CCO[C@H]1[C@@H](C)CC[C@]23CCC[C@@H]2CC[C@@H]13**

bond: length (Å)
C1-C2: 1.509
C2-O3: 1.411
O3-C4: 1.414
C4-C5: 1.541
C5-C6: 1.521
C5-C7: 1.542
C7-C8: 1.544
C8-C9: 1.537
C9-C10: 1.541
C10-C11: 1.570
C11-C12: 1.566
C12-C13: 1.514
C13-C14: 1.522
C14-C15: 1.554
C15-C16: 1.538
C16-C4: 1.520
C13-C9: 1.538
C16-C9: 1.545

angle: value (degrees)
C1-C2-O3: 108.1
C2-O3-C4: 113.6
O3-C4-C5: 108.1
O3-C4-C16: 115.0
C5-C4-C16: 104.7
C4-C5-C6: 112.0
C4-C5-C7: 113.2
C6-C5-C7: 110.4
C5-C7-C8: 117.1
C7-C8-C9: 107.4
C8-C9-C10: 106.1
C8-C9-C13: 121.2
C8-C9-C16: 103.4
C10-C9-C13: 97.0

**CO[C@H](S[C@H]1C[C@@H](C)C[C@]1(Cl)CCS(C)(=O)=O)c1nnn[nH]1**

bond: length (Å)
C1-O2: 1.426
O2-C3: 1.396
C3-S4: 1.847
S4-C5: 1.804
C5-C6: 1.528
C6-C7: 1.544
C7-C8: 1.521
C7-C9: 1.551
C9-C10: 1.528
C10-Cl11: 1.812
C10-C12: 1.523
C12-C13: 1.527
C13-S14: 1.777
S14-C15: 1.766
S14=O16: 1.431
S14=O17: 1.440
C3-C18: 1.484
C18:N19: 1.315
N19:N20: 1.363
N20:N21: 1.287
N21:N22: 1.345
C10-C5: 1.534
N22:C18: 1.335

angle: value (degrees)
C1-O2-C3: 112.5
O2-C3-S4: 108.1
O2-C3-C18: 107.4
S4-C3-C18: 110.8
C3-S4-C5: 101.7
S4-C5-C6: 112.5
S4-C5-C10: 117.9
C6-C5-C10: 103.5
C5-C6-C7: 104.5
C6-C7-C8: 112.5
C6-C7-C9: 105.3
C8-C7-C9: 113.3
C7-C9-C10: 106.4
C9-C10-Cl11: 108.2

**C#CC[C@H](O)OC(C)=O**

bond: length (Å)
C1#C2: 1.204
C2-C3: 1.459
C3-C4: 1.513
C4-O5: 1.383
C4-O6: 1.440
O6-C7: 1.343
C7-C8: 1.496
C7=O9: 1.209

angle: value (degrees)
C1-C2-C3: 179.2
C2-C3-C4: 112.6
C3-C4-O5: 108.0
C3-C4-O6: 106.5
O5-C4-O6: 111.4
C4-O6-C7: 114.3
O6-C7-C8: 111.6
O6-C7-O9: 123.0
C8-C7-O9: 125.4

**CO[C@H]1O[C@@H]1CC(C)=O**

bond: length (Å)
C1-O2: 1.421
O2-C3: 1.365
C3-O4: 1.430
O4-C5: 1.445
C5-C6: 1.507
C6-C7: 1.520
C7-C8: 1.501
C7=O9: 1.212
C5-C3: 1.451

angle: value (degrees)
C1-O2-C3: 111.7
O2-C3-O4: 116.5
O2-C3-C5: 117.8
O4-C3-C5: 60.2
C3-O4-C5: 60.6
O4-C5-C6: 116.4
O4-C5-C3: 59.2
C6-C5-C3: 123.8
C5-C6-C7: 111.2
C6-C7-C8: 116.8
C6-C7-O9: 120.5
C8-C7-O9: 122.7